**Enthalpies of isomers, calculated (isolated molecules, 298.15 K)**

C19H22N2O3 (±1.4 kJ/mol)

isomer: ΔH relative to the lowest isomer listed (kJ/mol)
- CO[C@]12CC[C@H]1NC[C@H]2C(=O)c1nccc2ccc(CCO)cc12: 0.0
- CO[C@]12CC[C@H]1NC[C@@H]2C(=O)c1nccc2ccc(CCO)cc12: 2.3
- CO[C@]12CC[C@@H]1NC[C@@H]2C(=O)c1nccc2ccc(CCO)cc12: 119.3

C7H7F5O3 (±3 kJ/mol)

- C=C[C@H](OC(=O)CC(F)F)OC(F)(F)F: 0.0
- C=C[C@H](OC(=O)COC(F)(F)F)C(F)F: 33.8

C12H15N3 (±3 kJ/mol)

- C[C@](N)(CN)c1ccnc2ccccc12: 0.0
- CN(C)c1nc(Cc2ccccc2)c[nH]1: 25.7
- CN(C)c1c[nH]c(Cc2ccccc2)n1: 26.7
- CN(C)c1cc(Cc2ccccc2)[nH]n1: 79.4
- CN(C)c1cc(Cc2ccccc2)n[nH]1: 87.7
- CC(C)(C)[C@H]1C[C@@H](C#N)c2cnncc21: 117.6
- CN(C)c1cccc2cccc(NN)c12: 122.2
- C(#CC1CCCCCC1)c1cncnn1: 292.0

C17H27F2N5 (±1.4 kJ/mol)

- CC(C)(C)N(CC(F)F)[C@H]1[C@@H]2CC[C@@H]2N[C@H]1CNc1cccnn1: 0.0
- CC(C)(C)N(CC(F)F)[C@H]1[C@H]2CC[C@H]2N[C@H]1CNc1cccnn1: 13.6
- CC(C)(C)N(CC(F)F)[C@H]1[C@@H]2CC[C@H]2N[C@H]1CNc1cccnn1: 107.8
- CC(C)(C)N(CC(F)F)[C@H]1[C@H]2CC[C@@H]2N[C@@H]1CNc1cccnn1: 121.5

C4H4N2O2 (±0.8 kJ/mol)

- O/N=C\c1cocn1: 0.0
- O/N=C/c1cocn1: 8.0

C9H10O3 (±2 kJ/mol)

- COCc1ccc(C(=O)O)cc1: 0.0
- O=CC[C@H](O)Oc1ccccc1: 56.7
- O=C(O)c1ccc(C2CCC2)o1: 79.0
- COC(=O)c1cocc1C1CC1: 140.4
- C#CCC(=O)OC(=O)CCC=C: 204.7
- C=C(CO/C=C\O)c1ccco1: 226.8

C12H12N2O2 (±3 kJ/mol)

- C/N=C(\CC(=O)OC)c1ccc(C#N)cc1: 0.0
- C/N=C(/Cc1ccc(C#N)cc1)C(=O)OC: 15.8
- N#CCCC(=O)O/N=C/Cc1ccccc1: 102.4
- CC#C/C(Cc1ccc([N+](=O)[O-])cc1)=N\C: 390.3
- C#CC/C(Cc1ccc([N+](=O)[O-])cc1)=N\C: 420.9

C16H13N (±1.1 kJ/mol)

- N#Cc1cccc(/C=C/Cc2ccccc2)c1: 0.0
- N#Cc1cccc(/C=C\Cc2ccccc2)c1: 8.1